**Calculated bond strengths (gas phase, 298.15 K, some bonds left out, from a machine-learned potential, ±2 kJ/mol)**

C=CCCC(=N)C(C)C:

bond	radicals formed	bond dissociation enthalpy (kJ/mol)
C-C	vinyl radical, [CH]=C + [CH2]CC(=N)C(C)C	418.5
C-C	allyl radical, [CH2]C=C + [CH2]C(=N)C(C)C	271.7
C-C	[CH2]CC=C + CC(C)[C]=N	364.5
C-C	C=CCC[C]=N + isopropyl radical, C[CH]C	355.1
C-C	C=CCCC(=N)[CH]C + methyl radical, [CH3]	324.1
C-H	[CH]=CCCC(=N)C(C)C + hydrogen atom, [H]	465.8
C-H	C=[C]CCC(=N)C(C)C + hydrogen atom, [H]	449.3
C-H	C=C[CH]CC(=N)C(C)C + hydrogen atom, [H]	354.2
C-H	C=CC[CH]C(=N)C(C)C + hydrogen atom, [H]	372.4
N-H	C=CCCC(=[N])C(C)C + hydrogen atom, [H]	376.2
C-H	C=CCCC(=N)[C](C)C + hydrogen atom, [H]	366.4
C-H	[CH2]C(C)C(=N)CCC=C + hydrogen atom, [H]	425.1

O=CC1CCCC(O)N1:

bond	radicals formed	bond dissociation enthalpy (kJ/mol)
C-C	formyl radical, [CH]=O + OC1CCC[CH]N1	319.8
C-O	O=CC1CCC[CH]N1 + hydroxyl radical, [OH]	396.9
C-H	O=[C]C1CCCC(O)N1 + hydrogen atom, [H]	373.2
C-H	O=CC1[CH]CCC(O)N1 + hydrogen atom, [H]	420.9
C-H	O=CC1C[CH]CC(O)N1 + hydrogen atom, [H]	418.5
C-H	O=CC1CC[CH]C(O)N1 + hydrogen atom, [H]	425.3
C-H	O=CC1CCC[C](O)N1 + hydrogen atom, [H]	393.8
O-H	[O]C1CCCC(C=O)N1 + hydrogen atom, [H]	443.5
N-H	O=CC1CCCC(O)[N]1 + hydrogen atom, [H]	402.2

CCSCC(F)(F)F:

bond	radicals formed	bond dissociation enthalpy (kJ/mol)
C-C	methyl radical, [CH3] + [CH2]SCC(F)(F)F	349.5
C-S	ethyl radical, [CH2]C + FC(F)(F)C[S]	310.1
C-S	CC[S] + [CH2]C(F)(F)F	311.2
C-C	[CH2]SCC + F[C](F)F	381.6
C-F	CCSC[C](F)F + fluorine atom, [F]	527.3
C-H	[CH2]CSCC(F)(F)F + hydrogen atom, [H]	419.5
C-H	C[CH]SCC(F)(F)F + hydrogen atom, [H]	391.9
C-H	CCS[CH]C(F)(F)F + hydrogen atom, [H]	392.0